**Enthalpies of homolysis, computed (gas phase, 298.15 K, some bonds left out, machine-learned potential, ±1.9 kJ/mol)**

CC1CCCCCCC1NC(=O)Nc1conn1

bond	radicals formed	enthalpy of homolysis (kJ/mol)
C-N	CC1CCCCCCC1N[C]=O + [NH]c1conn1	331.7
C-C	methyl radical, [CH3] + O=C(Nc1conn1)NC1[CH]CCCCCC1	347.5
C-N	CC1[CH]CCCCCC1 + [NH]C(=O)Nc1conn1	360.7
C-H	CC1CCCCCC[C]1NC(=O)Nc1conn1 + hydrogen atom, [H]	379.2
C-H	C[C]1CCCCCCC1NC(=O)Nc1conn1 + hydrogen atom, [H]	386.1
C-H	CC1C[CH]CCCCC1NC(=O)Nc1conn1 + hydrogen atom, [H]	392.3
C-H	CC1CCC[CH]CCC1NC(=O)Nc1conn1 + hydrogen atom, [H]	393.7
C-H	CC1CC[CH]CCCC1NC(=O)Nc1conn1 + hydrogen atom, [H]	395.9
C-H	CC1CCCCC[CH]C1NC(=O)Nc1conn1 + hydrogen atom, [H]	396.2
C-H	CC1[CH]CCCCCC1NC(=O)Nc1conn1 + hydrogen atom, [H]	398.6
C-H	CC1CCCC[CH]CC1NC(=O)Nc1conn1 + hydrogen atom, [H]	402.6
C-N	CC1CCCCCCC1[NH] + O=[C]Nc1conn1	408.7
N-H	CC1CCCCCCC1[N]C(=O)Nc1conn1 + hydrogen atom, [H]	417.9
C-H	[CH2]C1CCCCCCC1NC(=O)Nc1conn1 + hydrogen atom, [H]	419.7
C-N	CC1CCCCCCC1NC([NH])=O + [c]1conn1	472.2

CC1CCCCCN1

bond	radicals formed	enthalpy of homolysis (kJ/mol)
C-C	methyl radical, [CH3] + [CH]1CCCCCN1	337.9
C-H	C[C]1CCCCCN1 + hydrogen atom, [H]	374.3
C-H	CC1CCCC[CH]N1 + hydrogen atom, [H]	376.0
N-H	CC1CCCCC[N]1 + hydrogen atom, [H]	392.6
C-H	CC1CCC[CH]CN1 + hydrogen atom, [H]	402.8
C-H	CC1CC[CH]CCN1 + hydrogen atom, [H]	404.7
C-H	CC1[CH]CCCCN1 + hydrogen atom, [H]	405.4
C-H	CC1C[CH]CCCN1 + hydrogen atom, [H]	407.6
C-H	[CH2]C1CCCCCN1 + hydrogen atom, [H]	427.6

CC1CCCCCO1

bond	radicals formed	enthalpy of homolysis (kJ/mol)
C-C	methyl radical, [CH3] + [CH]1CCCCCO1	357.6
C-H	C[C]1CCCCCO1 + hydrogen atom, [H]	389.1
C-H	CC1CCCC[CH]O1 + hydrogen atom, [H]	391.2
C-H	CC1[CH]CCCCO1 + hydrogen atom, [H]	403.8
C-H	CC1CCC[CH]CO1 + hydrogen atom, [H]	403.8
C-H	CC1CC[CH]CCO1 + hydrogen atom, [H]	405.0
C-H	CC1C[CH]CCCO1 + hydrogen atom, [H]	405.4
C-H	[CH2]C1CCCCCO1 + hydrogen atom, [H]	428.3

CC1CCCCCS1

bond	radicals formed	enthalpy of homolysis (kJ/mol)
C-C	methyl radical, [CH3] + [CH]1CCCCCS1	340.5
C-H	C[C]1CCCCCS1 + hydrogen atom, [H]	381.4
C-H	CC1CCCC[CH]S1 + hydrogen atom, [H]	384.6
C-H	CC1[CH]CCCCS1 + hydrogen atom, [H]	401.7
C-H	CC1CCC[CH]CS1 + hydrogen atom, [H]	402.9
C-H	CC1CC[CH]CCS1 + hydrogen atom, [H]	403.6
C-H	CC1C[CH]CCCS1 + hydrogen atom, [H]	410.7
C-H	[CH2]C1CCCCCS1 + hydrogen atom, [H]	423.5

CC1CCCCNC1C=O

bond	radicals formed	enthalpy of homolysis (kJ/mol)
C-H	CC1CCCCN[C]1C=O + hydrogen atom, [H]	297.0
C-C	CC1[CH]NCCCC1 + formyl radical, [CH]=O	316.7
C-C	methyl radical, [CH3] + O=CC1[CH]CCCCN1	361.8
C-H	CC1CCCCNC1[C]=O + hydrogen atom, [H]	373.6
C-H	CC1CCC[CH]NC1C=O + hydrogen atom, [H]	378.2
C-H	C[C]1CCCCNC1C=O + hydrogen atom, [H]	396.3
C-H	CC1CC[CH]CNC1C=O + hydrogen atom, [H]	404.5
N-H	CC1CCCC[N]C1C=O + hydrogen atom, [H]	404.7
C-H	CC1[CH]CCCNC1C=O + hydrogen atom, [H]	404.8
C-H	CC1C[CH]CCNC1C=O + hydrogen atom, [H]	407.5
C-H	[CH2]C1CCCCNC1C=O + hydrogen atom, [H]	424.7

CC1CCCCS1

bond	radicals formed	enthalpy of homolysis (kJ/mol)
C-C	methyl radical, [CH3] + [CH]1CCCCS1	350.5
C-H	C[C]1CCCCS1 + hydrogen atom, [H]	386.9
C-H	CC1CCC[CH]S1 + hydrogen atom, [H]	390.1
C-H	CC1[CH]CCCS1 + hydrogen atom, [H]	410.5
C-H	CC1CC[CH]CS1 + hydrogen atom, [H]	411.5
C-H	CC1C[CH]CCS1 + hydrogen atom, [H]	414.4
C-H	[CH2]C1CCCCS1 + hydrogen atom, [H]	425.0

CC1CCCN1B(O)O

bond	radicals formed	enthalpy of homolysis (kJ/mol)
C-C	methyl radical, [CH3] + OB(O)N1[CH]CCC1	339.7
C-H	CC1CC[CH]N1B(O)O + hydrogen atom, [H]	380.5
C-H	C[C]1CCCN1B(O)O + hydrogen atom, [H]	380.7
C-H	CC1C[CH]CN1B(O)O + hydrogen atom, [H]	410.4
C-H	CC1[CH]CCN1B(O)O + hydrogen atom, [H]	411.3
C-H	[CH2]C1CCCN1B(O)O + hydrogen atom, [H]	420.8
O-H	CC1CCCN1B([O])O + hydrogen atom, [H]	487.4
B-N	CC1CCC[N]1 + O[B]O	489.5
B-O	CC1CCCN1[B]O + hydroxyl radical, [OH]	604.8

CC1CCCNC1

bond	radicals formed	enthalpy of homolysis (kJ/mol)
C-C	methyl radical, [CH3] + [CH]1CCCNC1	376.0
C-H	CC1[CH]NCCC1 + hydrogen atom, [H]	382.2
N-H	CC1CCC[N]C1 + hydrogen atom, [H]	395.1
C-H	C[C]1CCCNC1 + hydrogen atom, [H]	408.9
C-H	CC1[CH]CCNC1 + hydrogen atom, [H]	414.0
C-H	CC1C[CH]CNC1 + hydrogen atom, [H]	416.1
C-H	[CH2]C1CCCNC1 + hydrogen atom, [H]	424.0